**Vibrations, calculated (gas phase, harmonic)**

C=C(/C=C\S)COC, C6H10OS:

Frequencies (harmonic, cm-1): 54, 75, 129, 173, 184, 234, 308, 383, 421, 435, 488, 611, 659, 691, 720, 785, 873, 920, 935, 967, 991, 1016, 1042, 1141, 1186, 1219, 1257, 1314, 1358, 1391, 1412, 1456, 1478, 1497, 1503, 1518, 1616, 1665, 2633, 3010, 3022, 3080, 3104, 3141, 3145, 3148, 3176, 3235
Zero-point energy: 92.6 kcal/mol
Entropy at 298.15 K (vibrations below 60 cm^-1 counted as 60): 398.3 J/(mol K)
Rotational constants (GHz): 2.212, 1.306, 0.921

C=C(/C=C/S)P(C)C, C6H11PS:

Frequencies (harmonic, cm-1): 57, 104, 130, 147, 185, 207, 236, 261, 271, 277, 285, 393, 482, 536, 620, 687, 697, 733, 810, 828, 836, 888, 906, 923, 954, 963, 968, 1006, 1254, 1281, 1314, 1321, 1329, 1436, 1466, 1472, 1478, 1485, 1613, 1645, 2700, 3030, 3032, 3118, 3120, 3130, 3131, 3134, 3137, 3168, 3238
Zero-point energy: 95.0 kcal/mol
Entropy at 298.15 K (vibrations below 60 cm^-1 counted as 60): 427.1 J/(mol K)
Rotational constants (GHz): 2.796, 0.684, 0.595

C=C(/C=C/S)c1ccco1, C8H8OS:

Frequencies (harmonic, cm-1): 58, 93, 134, 145, 212, 234, 281, 293, 378, 533, 572, 607, 613, 661, 740, 755, 812, 829, 840, 884, 898, 901, 928, 958, 970, 1007, 1036, 1110, 1143, 1206, 1254, 1274, 1324, 1365, 1427, 1432, 1535, 1600, 1635, 1672, 2702, 3151, 3161, 3196, 3260, 3262, 3274, 3292
Zero-point energy: 85.3 kcal/mol
Entropy at 298.15 K (vibrations below 60 cm^-1 counted as 60): 409.0 J/(mol K)
Rotational constants (GHz): 2.283, 0.605, 0.491

C=C(/C=C\S)c1ccco1, C8H8OS:

Frequencies (harmonic, cm-1): 35, 63, 142, 181, 188, 272, 325, 409, 450, 479, 575, 605, 636, 715, 739, 750, 754, 775, 829, 882, 899, 917, 922, 957, 960, 1000, 1030, 1108, 1125, 1200, 1232, 1254, 1328, 1399, 1430, 1441, 1531, 1604, 1650, 1667, 2692, 3157, 3159, 3187, 3257, 3261, 3271, 3292
Zero-point energy: 85.4 kcal/mol
Entropy at 298.15 K (vibrations below 60 cm^-1 counted as 60): 405.0 J/(mol K)
Rotational constants (GHz): 2.934, 0.576, 0.531

C=C(/C=C\SC)B(O)O, C5H9BO2S:

Frequencies (harmonic, cm-1): 31, 47, 73, 134, 162, 182, 237, 260, 316, 428, 437, 470, 520, 591, 611, 659, 712, 736, 753, 769, 833, 939, 961, 969, 978, 1003, 1015, 1034, 1186, 1233, 1355, 1378, 1404, 1427, 1468, 1479, 1491, 1615, 1649, 3051, 3131, 3143, 3153, 3158, 3182, 3218, 3855, 3891
Zero-point energy: 87.7 kcal/mol
Entropy at 298.15 K (vibrations below 60 cm^-1 counted as 60): 430.3 J/(mol K)
Rotational constants (GHz): 3.471, 0.591, 0.532

C=C(/C=C\SC)C(C)(C)C, C9H16S:

Frequencies (harmonic, cm-1): 32, 53, 73, 140, 162, 200, 212, 236, 259, 267, 325, 330, 365, 375, 413, 435, 476, 576, 640, 709, 722, 752, 771, 801, 888, 928, 946, 949, 956, 961, 972, 979, 1004, 1050, 1052, 1185, 1229, 1246, 1253, 1316, 1356, 1396, 1400, 1404, 1426, 1455, 1479, 1487, 1491, 1492, 1497, 1509, 1513, 1529, 1627, 1667, 3028, 3030, 3034, 3048, 3103, 3104, 3110, 3112, 3114, 3117, 3139, 3149, 3153, 3159, 3174, 3247
Zero-point energy: 142.6 kcal/mol
Entropy at 298.15 K (vibrations below 60 cm^-1 counted as 60): 460.6 J/(mol K)
Rotational constants (GHz): 2.439, 0.540, 0.515